# Torsional profiles (calculated, gas phase, the rest relaxed at each angle, atoms numbered as in the SMILES, hydrogens last, ±0.4 kJ/mol)

## CS[C@@H]1O[C@@H]1C1CC1

C1-S2-C3-O4 angle (degrees): energy (kJ/mol)
- -120: 6
- -60: 2
- 0: 11
- 60: 18
- 120: 14
- 180: 8

## Fc1ccc([C@@H](F)Cl)cc1

C4-C5-C6-F7 angle (degrees): energy (kJ/mol)
- -120: 5
- -60: 0
- 0: 2
- 60: 5
- 120: 0
- 180: 2